Geometry and vibrations, computed (gas phase, Å, at the energy minimum)

C#CN(C)[C@@](O)(c1ncc[nH]1)c1ccncc1CC1CCC1, C17H20N4O

42
C17H20N4O
C -0.3092 1.3053 0.9536
H -0.4041 0.0743 -3.6572
C 0.9265 0.9045 0.4266
C -0.0960 -0.3588 -2.7384
N 3.7368 -1.1518 0.5840
N 3.0615 -0.7007 -1.4696
C -4.6376 0.2390 0.1316
H -3.6823 1.9051 1.1684
H -0.3497 -3.2112 -0.9138
H -3.3901 2.0036 -0.5807
C 2.7200 -0.7919 -0.1621
H -1.7893 0.8056 2.3894
C -3.6990 -0.7179 0.8978
C 1.8086 1.8909 -0.0032
H -3.6693 -1.7651 0.6026
H 5.7718 -1.5865 0.0599
C 0.0986 -0.8088 -1.6316
H -3.8679 -0.6534 1.9740
C -3.5453 1.3240 0.2547
H -5.6149 0.4484 0.5597
C 1.4396 3.2266 0.0760
C 4.7961 -1.2959 -0.2845
C -2.5198 0.1876 0.4817
H -1.4989 3.0252 1.4072
H -2.1301 -0.1419 -0.4825
C -0.5597 2.6794 0.9908
H -4.7612 -0.0779 -0.9029
C 0.4865 -2.7799 -0.3718
C 4.3951 -1.0225 -1.5615
O 1.3148 -1.0919 1.6905
C -1.3800 0.3783 1.4693
H 1.4226 -3.1138 -0.8286
H 2.4240 -0.4821 -2.2204
N 0.3468 -1.3219 -0.4133
H -0.9564 -0.5882 1.7283
H 2.2357 -1.3129 1.9026
H 2.7852 1.6367 -0.3898
N 0.2680 3.6332 0.5635
H 2.1174 4.0009 -0.2593
H 0.4539 -3.0993 0.6640
H 4.9192 -1.0276 -2.4989
C 1.3321 -0.5668 0.3938

Frequencies (harmonic, cm-1): 39, 46, 54, 62, 73, 80, 92, 98, 127, 147, 157, 162, 198, 228, 260, 267, 296, 309, 328, 353, 378, 390, 422, 432, 449, 475, 495, 544, 561, 580, 620, 627, 645, 646, 664, 672, 680, 746, 759, 764, 784, 805, 834, 846, 874, 876, 897, 914, 928, 936, 942, 950, 966, 986, 992, 1011, 1046, 1054, 1096, 1108, 1113, 1125, 1137, 1144, 1156, 1172, 1192, 1197, 1205, 1216, 1229, 1255, 1257, 1260, 1264, 1271, 1283, 1294, 1298, 1304, 1336, 1348, 1392, 1392, 1438, 1444, 1453, 1481, 1489, 1496, 1498, 1499, 1515, 1517, 1519, 1529, 1586, 1604, 1637, 2170, 3017, 3027, 3045, 3049, 3066, 3074, 3110, 3113, 3125, 3130, 3135, 3160, 3174, 3174, 3201, 3267, 3290, 3458, 3587, 3651
Zero-point energy: 217.8 kcal/mol
Entropy at 298.15 K (vibrations below 60 cm^-1 counted as 60): 617.6 J/(mol K)
Rotational constants (GHz): 0.490, 0.221, 0.186

C#CN(C)[C@@]1(C(N)=O)CC[C@H](S(C)(=O)=O)C1, C10H16N2O3S

32
C10H16N2O3S
S 2.4589 1.4771 1.2979
H -3.1397 0.4464 -0.1870
H 2.1220 -0.0874 3.0338
C 0.0994 0.9308 -0.0976
C 1.7933 0.9282 2.8386
H 0.7753 -1.2406 -1.7887
H -0.2903 1.4010 0.8019
O 2.1171 2.8628 1.1382
H 1.4754 -1.2624 1.1818
H -2.6617 -2.3380 1.4610
H -2.5208 -2.1144 -0.2654
C -0.7836 -0.1005 -3.8449
C 1.6620 -0.9486 0.1549
O 3.8342 1.0682 1.2387
H -0.4477 -0.0370 -4.8491
H 2.6251 -1.3421 -0.1578
H 0.7091 0.9861 2.8232
C -0.6253 -0.4039 -0.3859
H 2.2120 1.6102 3.5752
C -2.7132 0.6538 -1.1658
C 0.5090 -1.3877 -0.7415
H -2.3400 1.6799 -1.1851
N -2.2201 -1.9085 0.6695
N -1.6500 -0.3219 -1.4445
H -3.4876 0.5462 -1.9199
H 0.2142 -2.4268 -0.6053
C 1.5906 0.5752 0.0354
H -0.0466 1.6189 -0.9278
H 2.1329 0.8958 -0.8572
C -1.2906 -0.9529 0.8841
O -0.9401 -0.6011 1.9972
C -1.1732 -0.2070 -2.7078

Frequencies (harmonic, cm-1): 41, 47, 66, 91, 109, 139, 160, 177, 190, 206, 225, 231, 270, 283, 304, 315, 325, 360, 395, 406, 422, 448, 466, 493, 519, 546, 564, 590, 627, 638, 671, 706, 742, 772, 802, 850, 892, 948, 958, 971, 985, 994, 1014, 1060, 1076, 1099, 1121, 1140, 1157, 1159, 1198, 1211, 1220, 1271, 1295, 1303, 1309, 1325, 1350, 1361, 1364, 1371, 1403, 1452, 1462, 1465, 1482, 1498, 1501, 1508, 1518, 1603, 1755, 2186, 3031, 3058, 3063, 3068, 3076, 3084, 3115, 3121, 3138, 3140, 3152, 3173, 3187, 3468, 3597, 3739
Zero-point energy: 163.5 kcal/mol
Entropy at 298.15 K (vibrations below 60 cm^-1 counted as 60): 545.5 J/(mol K)
Rotational constants (GHz): 0.807, 0.337, 0.292

C#CN(C)[C@@H]1CCCCC[C@@H]1Oc1ccnnc1CCO, C16H23N3O2

44
C16H23N3O2
C 1.3737 1.5564 -0.1561
H -0.8519 -4.3980 -1.1787
O -2.0365 -4.6758 0.4963
H 1.4200 2.5437 2.5739
C -1.5724 -0.4424 -0.6070
C 0.8466 1.6364 2.7894
H 0.8540 -1.4234 -3.4581
C -0.8598 -4.1811 -0.1065
H -1.1013 2.5251 3.0057
C -1.7244 -1.8472 -0.5532
C -0.6721 -2.6890 0.1119
C -0.8282 2.2671 0.9143
H -4.4152 0.0488 -2.3126
H 0.3050 -2.3759 -0.2664
H 3.9783 1.1815 -1.3141
C 1.5163 0.3669 -2.2311
H -1.1208 0.8515 2.4998
O -0.4714 0.0411 -0.0119
N -2.7741 -2.4564 -1.0813
H -2.7577 -4.2573 0.0109
H 2.1487 -0.3862 0.2769
H -0.4732 3.2939 0.7923
C 2.1057 0.5846 0.7738
H 3.3953 2.8604 -1.2657
H -2.5263 1.3504 -1.3570
C -0.1502 1.4303 -0.1626
C 1.5245 0.4063 2.1810
C 3.2582 1.8876 -1.7352
H -1.9022 2.2851 0.7184
N -3.7380 -1.7688 -1.7089
C 1.1730 -0.5959 -2.8754
H 3.4459 1.9820 -2.8012
C -2.5499 0.2768 -1.2562
C -0.6079 1.8046 2.3511
H 1.5931 2.5812 0.1519
H 3.1338 0.9422 0.8570
H 2.3361 0.0850 2.8348
H 0.8528 1.5273 3.8749
N 1.8739 1.4696 -1.5397
H -0.4856 1.7630 -1.1470
H 0.7973 -0.4063 2.1695
H -0.6728 -2.4750 1.1841
H -0.0277 -4.7148 0.3495
C -3.6128 -0.4553 -1.7916

Frequencies (harmonic, cm-1): 18, 30, 42, 56, 71, 87, 118, 132, 146, 154, 169, 182, 197, 216, 229, 247, 279, 294, 305, 317, 351, 386, 402, 425, 437, 456, 478, 498, 539, 547, 575, 601, 611, 626, 649, 670, 673, 740, 765, 780, 790, 842, 850, 863, 882, 889, 896, 924, 951, 963, 974, 981, 1034, 1044, 1063, 1068, 1073, 1088, 1097, 1105, 1136, 1138, 1152, 1181, 1185, 1190, 1208, 1220, 1227, 1245, 1269, 1275, 1277, 1293, 1300, 1337, 1354, 1364, 1372, 1380, 1384, 1392, 1399, 1402, 1404, 1418, 1420, 1431, 1447, 1459, 1468, 1478, 1484, 1488, 1493, 1498, 1501, 1509, 1511, 1522, 1599, 1630, 2179, 3016, 3017, 3019, 3029, 3029, 3034, 3037, 3046, 3048, 3058, 3070, 3072, 3074, 3080, 3082, 3096, 3099, 3099, 3142, 3189, 3222, 3464, 3746
Zero-point energy: 236.3 kcal/mol
Entropy at 298.15 K (vibrations below 60 cm^-1 counted as 60): 616.2 J/(mol K)
Rotational constants (GHz): 0.429, 0.217, 0.209

C#CN(C)[C@@H]1CCCCC[C@H]1Oc1ccnnc1CCO, C16H23N3O2

44
C16H23N3O2
N 1.5638 -1.7854 3.6939
H 0.7890 0.6745 -1.6720
C -2.1852 2.4711 -1.5491
O 3.8928 -3.9698 1.2851
H -1.9260 -1.6313 -1.0813
C 0.1070 2.5918 0.8720
H -0.1535 3.0843 -1.9365
C 0.0350 1.1638 -1.0528
C -3.1493 0.0922 -1.4288
H -1.3634 -0.6502 -2.4193
H 2.6206 2.6727 0.5450
H 3.6557 -3.5264 2.1088
H -4.1929 1.8618 -2.0083
C 2.1178 2.3110 -0.3473
C -0.5025 3.2487 1.6840
H 2.8882 -4.9297 -0.1735
O 0.1320 -1.0064 -0.0777
H 2.0700 -4.9452 1.3908
H 0.5115 -0.1992 4.4064
C -1.7897 -0.6022 -1.4134
C -0.7351 2.1604 -1.9336
H 2.4155 -2.5202 -0.4302
C 2.6571 -4.3284 0.7042
H -2.4348 3.4532 -1.9534
H -2.9970 1.3363 -3.1734
H -1.0372 3.8560 2.3700
H 2.6956 1.4918 -0.7702
H -1.3271 0.3838 0.4312
H -2.2854 2.5561 -0.4657
C -3.1832 1.4580 -2.1018
N 1.8958 -2.5185 2.6246
C 1.4130 -2.2448 1.4217
C 1.8384 -3.1214 0.2768
C 0.1920 -0.3898 2.2865
N 0.8005 1.8076 0.0270
C 0.7412 -0.7652 3.5140
H -0.7265 1.7971 -2.9640
H 0.9461 -3.4514 -0.2612
H -0.4363 0.4847 2.2281
H -3.4975 0.1911 -0.3961
C -0.7920 0.0315 -0.4525
C 0.5365 -1.1577 1.1977
H -3.8633 -0.5626 -1.9307
H 2.0626 3.1263 -1.0751

Frequencies (harmonic, cm-1): 17, 32, 45, 57, 70, 88, 113, 123, 138, 145, 176, 183, 190, 227, 242, 244, 269, 288, 320, 320, 347, 394, 411, 417, 432, 459, 462, 488, 520, 545, 570, 592, 606, 613, 634, 647, 671, 753, 764, 776, 805, 832, 855, 857, 880, 886, 900, 929, 952, 968, 980, 1005, 1037, 1040, 1052, 1072, 1076, 1090, 1106, 1126, 1142, 1147, 1152, 1168, 1177, 1186, 1205, 1218, 1222, 1244, 1259, 1268, 1273, 1289, 1315, 1326, 1335, 1354, 1377, 1379, 1384, 1398, 1399, 1402, 1405, 1410, 1420, 1426, 1448, 1463, 1468, 1477, 1484, 1492, 1494, 1498, 1504, 1506, 1509, 1516, 1595, 1630, 2177, 3007, 3016, 3020, 3022, 3029, 3034, 3034, 3043, 3058, 3069, 3072, 3074, 3076, 3078, 3090, 3093, 3098, 3101, 3149, 3189, 3225, 3467, 3742
Zero-point energy: 236.1 kcal/mol
Entropy at 298.15 K (vibrations below 60 cm^-1 counted as 60): 618.6 J/(mol K)
Rotational constants (GHz): 0.510, 0.190, 0.171

C#CN(C)c1cccc(C(=O)N(CC)c2nnns2)c1Cl, C13H12ClN5OS

33
C13H12ClN5OS
H 1.7329 2.7963 2.0742
N -1.1757 -5.3566 2.0534
N -1.4399 -4.1720 1.4441
C 1.4447 3.6618 1.4878
C -0.6411 5.2604 -0.6995
C -0.3292 -3.5162 1.2037
O 1.9164 -2.1824 0.6641
Cl 0.1785 0.7092 2.0790
S 1.0541 -4.3693 1.7230
N -0.3435 -2.2777 0.5980
C 0.8711 2.1394 -1.5931
H -2.3469 -1.9626 0.9904
C 0.8266 -0.3235 -0.3168
C -0.1492 4.3124 -0.1390
C -2.1161 -2.2885 -1.1304
C 1.0951 0.9780 -2.3190
H -2.2074 -3.3708 -1.0729
H 1.2878 1.0376 -3.3801
H -1.4211 -2.0296 -1.9285
H -1.5375 -0.6440 0.1482
C 1.0905 -0.2546 -1.6810
H 0.8778 3.1046 -2.0793
H -1.1101 6.0839 -1.1757
H 1.0357 4.4192 2.1499
H 2.3193 4.0624 0.9714
H -3.0920 -1.8747 -1.3794
C -1.6458 -1.7233 0.1958
N 0.0574 -5.6064 2.2684
N 0.4019 3.2746 0.5269
C 0.8597 -1.6575 0.3612
H 1.2873 -1.1645 -2.2304
C 0.5889 0.8422 0.4064
C 0.6299 2.0923 -0.2209

Frequencies (harmonic, cm-1): 30, 32, 34, 69, 78, 81, 103, 118, 131, 142, 146, 166, 179, 218, 223, 249, 260, 297, 328, 352, 378, 387, 393, 438, 457, 490, 497, 522, 538, 568, 602, 619, 644, 650, 672, 676, 715, 741, 746, 759, 768, 797, 819, 860, 927, 940, 967, 995, 1007, 1066, 1074, 1097, 1122, 1132, 1146, 1153, 1157, 1190, 1234, 1263, 1289, 1304, 1320, 1345, 1356, 1389, 1419, 1427, 1459, 1473, 1480, 1499, 1500, 1502, 1506, 1513, 1517, 1623, 1635, 1717, 2193, 3032, 3046, 3102, 3124, 3129, 3138, 3161, 3174, 3192, 3200, 3213, 3471
Zero-point energy: 149.9 kcal/mol
Entropy at 298.15 K (vibrations below 60 cm^-1 counted as 60): 616.1 J/(mol K)
Rotational constants (GHz): 0.644, 0.142, 0.137